## Calculated reaction thermochemistry (gas phase, 298.15 K, ±0.02 to 0.04 eV)

{"reaction": "CS(=O)(=O)c1cccc(OCO)c1 + O[N+](=O)[O-] (nitric acid) = CS(=O)(=O)c1ccc([N+](=O)[O-])c(OCO)c1 + O (water)", "type": "nitration of the aromatic ring with nitric acid", "delta_h_ev": -1.004, "gibbs_energy_of_reaction_ev": -0.936}
{"reaction": "CS(=O)(=O)c1cccc(OCO)c1 = CS(=O)(=O)c1cccc(OC=O)c1 + [H][H] (hydrogen)", "type": "loss of hydrogen from the alcohol", "delta_h_ev": 0.359, "gibbs_energy_of_reaction_ev": -0.019}
{"reaction": "CS(=O)(=O)c1cccc(OCO)c1 + ClCl (chlorine) = CS(=O)(=O)c1cccc(OC(O)Cl)c1 + Cl (hydrogen chloride)", "type": "chlorination of a saturated carbon", "delta_h_ev": -1.370, "gibbs_energy_of_reaction_ev": -1.340}
{"reaction": "CS(=O)(=O)c1cccc(OCO)c1 + O[N+](=O)[O-] (nitric acid) = CS(=O)(=O)c1cc(OCO)ccc1[N+](=O)[O-] + O (water)", "type": "nitration of the aromatic ring with nitric acid", "delta_h_ev": -1.001, "gibbs_energy_of_reaction_ev": -0.921}
{"reaction": "CS(=O)(=O)c1cccc(OCO)c1 + ClCl (chlorine) = CS(=O)(=O)c1cc(Cl)cc(OCO)c1 + Cl (hydrogen chloride)", "type": "chlorination of the aromatic ring", "delta_h_ev": -1.228, "gibbs_energy_of_reaction_ev": -1.203}
{"reaction": "CS(=O)(=O)c1cccc(OCO)c1 + ClCl (chlorine) = CS(=O)(=O)c1cccc(OCO)c1Cl + Cl (hydrogen chloride)", "type": "chlorination of the aromatic ring", "delta_h_ev": -1.016, "gibbs_energy_of_reaction_ev": -0.973}
{"reaction": "CS(=O)(=O)c1cccc(OCO)c1 + ClCl (chlorine) = O=S(=O)(CCl)c1cccc(OCO)c1 + Cl (hydrogen chloride)", "type": "chlorination of a saturated carbon", "delta_h_ev": -1.006, "gibbs_energy_of_reaction_ev": -0.971}
{"reaction": "CP(C)CC(=O)C=C(O)c1ccc(N)cc1 + O (water) = CP(C)CC(O)(O)C=C(O)c1ccc(N)cc1", "type": "hydration of the carbonyl group", "delta_h_ev": 0.262, "gibbs_energy_of_reaction_ev": 0.749}
{"reaction": "CP(C)CC(=O)C=C(O)c1ccc(N)cc1 + O[N+](=O)[O-] (nitric acid) = CP(C)CC(=O)C=C(O)c1ccc(N)c([N+](=O)[O-])c1 + O (water)", "type": "nitration of the aromatic ring with nitric acid", "delta_h_ev": -1.354, "gibbs_energy_of_reaction_ev": -1.300}
{"reaction": "CP(C)CC(=O)C=C(O)c1ccc(N)cc1 + C=CC=C (1,3-butadiene) = CP(C)CC(=O)C1CC=CCC1(O)c1ccc(N)cc1", "type": "Diels-Alder reaction with 1,3-butadiene", "delta_h_ev": -0.877, "gibbs_energy_of_reaction_ev": -0.251}
{"reaction": "CP(C)CC(=O)C=C(O)c1ccc(N)cc1 + CN (methylamine) = CN=C(C=C(O)c1ccc(N)cc1)CP(C)C + O (water)", "type": "imine formation with methylamine", "delta_h_ev": 0.012, "gibbs_energy_of_reaction_ev": 0.065}
{"reaction": "CP(C)CC(=O)C=C(O)c1ccc(N)cc1 + ClCl (chlorine) = CP(C)CC(=O)C=C(O)c1ccc(N)cc1Cl + Cl (hydrogen chloride)", "type": "chlorination of the aromatic ring", "delta_h_ev": -1.095, "gibbs_energy_of_reaction_ev": -1.072}
{"reaction": "CP(C)CC(=O)C=C(O)c1ccc(N)cc1 + O (water) = CP(C)CC(=O)CC(O)(O)c1ccc(N)cc1", "type": "addition of water to the C=C bond", "delta_h_ev": -0.089, "gibbs_energy_of_reaction_ev": 0.390}
{"reaction": "CP(C)CC(=O)C=C(O)c1ccc(N)cc1 + ClCl (chlorine) = CP(C)CC(=O)C=C(O)c1ccc(N)c(Cl)c1 + Cl (hydrogen chloride)", "type": "chlorination of the aromatic ring", "delta_h_ev": -1.307, "gibbs_energy_of_reaction_ev": -1.271}
{"reaction": "CP(C)CC(=O)C=C(O)c1ccc(N)cc1 + O[N+](=O)[O-] (nitric acid) = CP(C)CC(=O)C=C(O)c1ccc(N)cc1[N+](=O)[O-] + O (water)", "type": "nitration of the aromatic ring with nitric acid", "delta_h_ev": -1.024, "gibbs_energy_of_reaction_ev": -0.968}
{"reaction": "COC(=O)c1cccc(S(C)(=O)=O)n1 + O (water) = CO (methanol) + CS(=O)(=O)c1cccc(C(=O)O)n1", "type": "hydrolysis of the C(=O)-O bond", "delta_h_ev": 0.157, "gibbs_energy_of_reaction_ev": 0.114}
{"reaction": "COC(=O)c1cccc(S(C)(=O)=O)n1 + ClCl (chlorine) = COC(=O)c1nc(S(C)(=O)=O)ccc1Cl + Cl (hydrogen chloride)", "type": "chlorination of the aromatic ring", "delta_h_ev": -1.002, "gibbs_energy_of_reaction_ev": -0.991}
{"reaction": "COC(=O)c1cccc(S(C)(=O)=O)n1 + ClCl (chlorine) = CS(=O)(=O)c1cccc(C(=O)OCCl)n1 + Cl (hydrogen chloride)", "type": "chlorination of a saturated carbon", "delta_h_ev": -1.200, "gibbs_energy_of_reaction_ev": -1.159}
{"reaction": "COC(=O)c1cccc(S(C)(=O)=O)n1 + ClCl (chlorine) = COC(=O)c1cc(Cl)cc(S(C)(=O)=O)n1 + Cl (hydrogen chloride)", "type": "chlorination of the aromatic ring", "delta_h_ev": -1.180, "gibbs_energy_of_reaction_ev": -1.159}
{"reaction": "COC(=O)c1cccc(S(C)(=O)=O)n1 + ClCl (chlorine) = COC(=O)c1cccc(S(=O)(=O)CCl)n1 + Cl (hydrogen chloride)", "type": "chlorination of a saturated carbon", "delta_h_ev": -1.006, "gibbs_energy_of_reaction_ev": -0.970}
{"reaction": "COC(=O)c1cccc(S(C)(=O)=O)n1 + O[N+](=O)[O-] (nitric acid) = COC(=O)c1nc(S(C)(=O)=O)ccc1[N+](=O)[O-] + O (water)", "type": "nitration of the aromatic ring with nitric acid", "delta_h_ev": -0.887, "gibbs_energy_of_reaction_ev": -0.827}
{"reaction": "COC(=O)c1cccc(S(C)(=O)=O)n1 + C (methane) = COC=O (methyl formate) + Cc1cccc(S(C)(=O)=O)n1", "type": "exchange of groups with methane", "delta_h_ev": 0.211, "gibbs_energy_of_reaction_ev": 0.085}
{"reaction": "COC(=O)c1cccc(S(C)(=O)=O)n1 + O[N+](=O)[O-] (nitric acid) = COC(=O)c1cc([N+](=O)[O-])cc(S(C)(=O)=O)n1 + O (water)", "type": "nitration of the aromatic ring with nitric acid", "delta_h_ev": -1.048, "gibbs_energy_of_reaction_ev": -0.989}
{"reaction": "O=C=C(C=O)CO + CO (methanol) = COC(O)C(=C=O)CO", "type": "addition of methanol to the carbonyl group", "delta_h_ev": -0.210, "gibbs_energy_of_reaction_ev": 0.325}
{"reaction": "O=C=C(C=O)CO + CN (methylamine) = CN=CC(=C=O)CO + O (water)", "type": "imine formation with methylamine", "delta_h_ev": -0.176, "gibbs_energy_of_reaction_ev": -0.114}
{"reaction": "O=C=C(C=O)CO + C (methane) = CC(=C=O)C=O + CO (methanol)", "type": "exchange of groups with methane", "delta_h_ev": 0.285, "gibbs_energy_of_reaction_ev": 0.171}
{"reaction": "O=C=C(C=O)CO + C (methane) = CC=O (acetaldehyde) + O=C=CCO", "type": "exchange of groups with methane", "delta_h_ev": 0.454, "gibbs_energy_of_reaction_ev": 0.338}
{"reaction": "O=C=C(C=O)CO + OO (hydrogen peroxide) = O=C=C(CO)C(=O)O + O (water)", "type": "oxidation of the C(=O)-H group with hydrogen peroxide", "delta_h_ev": -3.760, "gibbs_energy_of_reaction_ev": -3.704}
{"reaction": "O=C=C(C=O)CO = O=C=C(C=O)C=O + [H][H] (hydrogen)", "type": "loss of hydrogen from the alcohol", "delta_h_ev": 0.710, "gibbs_energy_of_reaction_ev": 0.321}
{"reaction": "O=C=C(C=O)CO + ClCl (chlorine) = O=C=C(C=O)C(O)Cl + Cl (hydrogen chloride)", "type": "chlorination of a saturated carbon", "delta_h_ev": -1.333, "gibbs_energy_of_reaction_ev": -1.296}
{"reaction": "O=C=C(C=O)CO + NO (hydroxylamine) = O=C=C(C=NO)CO + O (water)", "type": "oxime formation", "delta_h_ev": -0.442, "gibbs_energy_of_reaction_ev": -0.391}